**Conformers (calculated, isolated molecules, atoms numbered as in the SMILES, hydrogens last, machine-learned potential, ±0.4 kJ/mol)**

Nc1ccc([C@@H]2N[C@H]2OC(F)(F)F)cc1

{"conformer": "1", "shape": "H16-N1-C2-C3 -156°; C4-C5-C6-N7 9°; N7-C8-O9-C10 157°; C8-O9-C10-F11 176°", "energy_above_the_lowest_kj_per_mol": 0.00}
{"conformer": "2", "shape": "H16-N1-C2-C3 156°; C4-C5-C6-N7 5°; N7-C8-O9-C10 157°; C8-O9-C10-F11 -64°", "energy_above_the_lowest_kj_per_mol": 0.07}
{"conformer": "3", "shape": "H16-N1-C2-C3 -158°; C4-C5-C6-N7 116°; N7-C8-O9-C10 -92°; C8-O9-C10-F11 58°", "energy_above_the_lowest_kj_per_mol": 4.44}

Nc1ccc([C@@H]2N[C@H]2c2ccc(N)cc2)cc1

{"conformer": "1", "shape": "H18-N1-C2-C3 155°; C4-C5-C6-N7 -168°; N7-C8-C9-C10 -144°; C11-C12-N13-H27 27°", "energy_above_the_lowest_kj_per_mol": 0.00}
{"conformer": "2", "shape": "H18-N1-C2-C3 -156°; C4-C5-C6-N7 -168°; N7-C8-C9-C10 -148°; C11-C12-N13-H27 157°", "energy_above_the_lowest_kj_per_mol": 0.20}
{"conformer": "3", "shape": "H18-N1-C2-C3 28°; C4-C5-C6-N7 -164°; N7-C8-C9-C10 -54°; C11-C12-N13-H27 -27°", "energy_above_the_lowest_kj_per_mol": 4.75}
{"conformer": "4", "shape": "H18-N1-C2-C3 27°; C4-C5-C6-N7 -167°; N7-C8-C9-C10 -79°; C11-C12-N13-H27 -157°", "energy_above_the_lowest_kj_per_mol": 4.79}

Nc1ccc([C@H]2N[C@H]2c2ccc(N)cc2)cc1

{"conformer": "1", "shape": "H18-N1-C2-C3 27°; C4-C5-C6-N7 43°; N7-C8-C9-C10 28°; C11-C12-N13-H27 -27°", "energy_above_the_lowest_kj_per_mol": 0.00}
{"conformer": "2", "shape": "H18-N1-C2-C3 28°; C4-C5-C6-N7 47°; N7-C8-C9-C10 24°; C11-C12-N13-H27 -27°", "energy_above_the_lowest_kj_per_mol": 0.04}
{"conformer": "3", "shape": "H18-N1-C2-C3 -27°; C4-C5-C6-N7 153°; N7-C8-C9-C10 136°; C11-C12-N13-H27 -157°", "energy_above_the_lowest_kj_per_mol": 0.15}
{"conformer": "4", "shape": "H18-N1-C2-C3 27°; C4-C5-C6-N7 155°; N7-C8-C9-C10 139°; C11-C12-N13-H27 -156°", "energy_above_the_lowest_kj_per_mol": 0.64}
{"conformer": "5", "shape": "H18-N1-C2-C3 -155°; C4-C5-C6-N7 24°; N7-C8-C9-C10 156°; C11-C12-N13-H27 -157°", "energy_above_the_lowest_kj_per_mol": 4.31}

Nc1ccc([C@@H]2N[C@@H]2c2ccco2)cc1

{"conformer": "1", "shape": "H16-N1-C2-C3 27°; C4-C5-C6-N7 -2°; N7-C8-C9-C10 9°", "energy_above_the_lowest_kj_per_mol": 0.00}
{"conformer": "2", "shape": "H16-N1-C2-C3 156°; C4-C5-C6-N7 -179°; N7-C8-C9-C10 -102°", "energy_above_the_lowest_kj_per_mol": 4.03}
{"conformer": "3", "shape": "H16-N1-C2-C3 -156°; C4-C5-C6-N7 137°; N7-C8-C9-C10 9°", "energy_above_the_lowest_kj_per_mol": 7.44}
{"conformer": "4", "shape": "H16-N1-C2-C3 26°; C4-C5-C6-N7 -52°; N7-C8-C9-C10 7°", "energy_above_the_lowest_kj_per_mol": 7.46}
{"conformer": "5", "shape": "H16-N1-C2-C3 -27°; C4-C5-C6-N7 137°; N7-C8-C9-C10 2°", "energy_above_the_lowest_kj_per_mol": 7.51}

O=C(O)[C@@H]1N[C@H]1C1CCC1

{"conformer": "1", "shape": "O1-C2-O3-H11 0°; O1-C2-C4-N5 18°; N5-C6-C7-C8 -71°", "energy_above_the_lowest_kj_per_mol": 0.00}
{"conformer": "2", "shape": "O1-C2-O3-H11 0°; O1-C2-C4-N5 19°; N5-C6-C7-C8 141°", "energy_above_the_lowest_kj_per_mol": 4.92}
{"conformer": "3", "shape": "O1-C2-O3-H11 -1°; O1-C2-C4-N5 -157°; N5-C6-C7-C8 -69°", "energy_above_the_lowest_kj_per_mol": 6.74}
{"conformer": "4", "shape": "O1-C2-O3-H11 174°; O1-C2-C4-N5 -176°; N5-C6-C7-C8 -89°; hydrogen bond O3-H···N5 1.98 Å", "energy_above_the_lowest_kj_per_mol": 9.90}
{"conformer": "5", "shape": "O1-C2-O3-H11 175°; O1-C2-C4-N5 -176°; N5-C6-C7-C8 39°; hydrogen bond O3-H···N5 1.98 Å", "energy_above_the_lowest_kj_per_mol": 10.94}

O=C(O)[C@@H]1N[C@H]1CCl

{"conformer": "1", "shape": "O1-C2-O3-H9 1°; O1-C2-C4-N5 21°; N5-C6-C7-Cl8 155°", "energy_above_the_lowest_kj_per_mol": 0.00}
{"conformer": "2", "shape": "O1-C2-O3-H9 1°; O1-C2-C4-N5 19°; N5-C6-C7-Cl8 -88°", "energy_above_the_lowest_kj_per_mol": 2.18}
{"conformer": "3", "shape": "O1-C2-O3-H9 0°; O1-C2-C4-N5 20°; N5-C6-C7-Cl8 45°", "energy_above_the_lowest_kj_per_mol": 7.53}
{"conformer": "4", "shape": "O1-C2-O3-H9 -1°; O1-C2-C4-N5 -154°; N5-C6-C7-Cl8 155°", "energy_above_the_lowest_kj_per_mol": 7.58}
{"conformer": "5", "shape": "O1-C2-O3-H9 175°; O1-C2-C4-N5 -177°; N5-C6-C7-Cl8 36°; hydrogen bond O3-H···N5 1.98 Å", "energy_above_the_lowest_kj_per_mol": 8.69}